**Calculated isomers (gas phase, 298.15 K)**

C20H14N2 (±4 kJ/mol):

{"isomer": "C(=N\\c1ccc2ccccc2c1)/c1cccc2cccnc12", "enthalpy_above_the_lowest_of_these_kj_per_mol": 0.0}
{"isomer": "C(=C\\c1cccc2cnncc12)/c1cccc2ccccc12", "enthalpy_above_the_lowest_of_these_kj_per_mol": 108.8}

C12H15NO3 (±1.1 kJ/mol):

{"isomer": "C/N=C(\\Cc1ccc(OC)cc1)OC(C)=O", "enthalpy_above_the_lowest_of_these_kj_per_mol": 10.0}
{"isomer": "C/N=C(/Cc1ccc(OC)cc1)OC(C)=O", "enthalpy_above_the_lowest_of_these_kj_per_mol": 0.0}

C6H10ClN (±0.8 kJ/mol):

{"isomer": "C=C(/C=C\\Cl)N(C)C", "enthalpy_above_the_lowest_of_these_kj_per_mol": 6.3}
{"isomer": "C=C(/C=C/Cl)N(C)C", "enthalpy_above_the_lowest_of_these_kj_per_mol": 0.0}

C19H29NO (±1.3 kJ/mol):

{"isomer": "CC(C)CCOc1ccc(/C=N\\C2CCCCCC2)cc1", "enthalpy_above_the_lowest_of_these_kj_per_mol": 35.0}
{"isomer": "CC(C)CCOc1ccc(/C=N/C2CCCCCC2)cc1", "enthalpy_above_the_lowest_of_these_kj_per_mol": 0.0}